# Computed tautomeric equilibria (gas phase, 298.15 K, from a machine-learned potential, ±0.3 kcal/mol)

| tautomer A | tautomer B | ΔH (A to B) (kcal/mol) | ΔG (A to B) (kcal/mol) | B at equilibrium (%) |
| --- | --- | --- | --- | --- |
| CC=CC=C=O | CC=CC#CO | 30.6 | 29.2 | <1 |